Computed enthalpies of isomers (isolated molecules, 298.15 K)

**C9H14O (±0.5 kcal/mol)**

isomer,relative enthalpy (kcal/mol)
CC(=O)[C@@H]1C[C@H]2CCC[C@H]21,0.0
C=C[C@@H]1CCCC[C@H]1C=O,1.6
COCC1=C[C@@H]2CC[C@H]1C2,17.9
C#CC[C@H]1CC[C@H](O)CC1,21.2
CC(C)(C)C1=C[C@@H](C=O)C1,22.8
O=C[C@@H]1CC[C@H]1C1CCC1,28.6
C=C(C)/C=C/OCC(=C)C,29.5
CO/C=C/C=C/C1CCC1,38.7
C=C(C)/C=C(/OC)C1CC1,38.9
CC#CCO/C=C/C(C)C,46.9
C(=C\C1CCC1)/C[C@@H]1CO1,47.3
C(=C\C1CC1)/OCC1CC1,51.4

**C10H18O (±0.5 kcal/mol)**

isomer,relative enthalpy (kcal/mol)
CC(=O)[C@@H]1CCC[C@H]1C(C)C,0.0
C1CCC[C@@H]2OCC[C@H]2CC1,14.1
COCCC=C=CC(C)(C)C,50.8

**C4H8BrNS (±0.17 kcal/mol)**

isomer,relative enthalpy (kcal/mol)
CN(/C=C/S)CBr,0.0
CN(/C=C\S)CBr,1.2

**C7H7N5O2 (±0.2 kcal/mol)**

isomer,relative enthalpy (kcal/mol)
CO/N=C/c1cnc(NO)c(C#N)n1,0.0
CO/N=C\c1cnc(NO)c(C#N)n1,1.6

**C9H11ClOSi (±0.2 kcal/mol)**

isomer,relative enthalpy (kcal/mol)
O[C@@H](/C=C/[SiH3])c1ccc(Cl)cc1,0.0
O[C@@H](/C=C\[SiH3])c1ccc(Cl)cc1,0.7

**C11H9FOS (±0.2 kcal/mol)**

isomer,relative enthalpy (kcal/mol)
C=C/C=C(/C(=O)S)c1ccc(F)cc1,0.0
C=C/C=C(\C(=O)S)c1ccc(F)cc1,1.8

**C9H12O3 (±0.2 kcal/mol)**

isomer,relative enthalpy (kcal/mol)
C=C[C@@H](O/C=C/[C@H]1CO1)C(C)=O,0.0
C=C[C@@H](O/C=C\[C@@H]1CO1)C(C)=O,0.5
C=C[C@@H](O/C=C\[C@H]1CO1)C(C)=O,0.9
C=C[C@@H](O/C=C/[C@@H]1CO1)C(C)=O,1.0

**C5H8OS2 (±0.4 kcal/mol)**

isomer,relative enthalpy (kcal/mol)
O=C1[C@@H](S)CC[C@@H]1S,0.0
C1O[C@@H]2CS[C@@H]2CS1,22.3
CC#CCSSCO,37.1